# Electron affinities of radicals (calculated, isolated molecules, 298.15 K, ±2 kJ/mol)

| radical | anion | electron affinity (kJ/mol) |
| --- | --- | --- |
| COc1c(C[NH])cccc1N(C)C | COc1c(C[NH-])cccc1N(C)C | 106.8 |
| [CH2]C(=O)Oc1cccc(O)c1OC | [CH2-]C(=O)Oc1cccc(O)c1OC | 224.0 |
| [CH2]S(=O)(=O)c1cccc(C(C)(C)C)c1OC | [CH2-]S(=O)(=O)c1cccc(C(C)(C)C)c1OC | 229.0 |
| COc1c([O])cccc1OC(C)=O | COc1c([O-])cccc1OC(C)=O | 245.7 |